Proton affinities (computed, gas phase, 298.15 K, from a machine-learned potential, ±0.02 eV)

CC(=O)CC(C)=C=O:

| ion formed | atom | proton affinity (eV) |
| --- | --- | --- |
| CC(=[OH+])CC(C)=C=O | O | 8.701 |

CSc1cc(S)ccn1:

| ion formed | atom | proton affinity (eV) |
| --- | --- | --- |
| CSc1cc(S)cc[nH+]1 | N | 9.765 |
| C[SH+]c1cc(S)ccn1 | S | 8.637 |
| CSc1cc([SH2+])ccn1 | S | 7.896 |